Geometry (computed, isolated molecules, Å, at the energy minimum):

CC(C)(C)O/N=C\c1ccns1, C8H12N2OS:

24
CC(C)(C)O/N=C\c1ccns1 C8H12N2OS
C -1.642 -0.785 1.756
C -1.061 0.527 1.265
C -2.138 1.431 0.695
C -0.258 1.218 2.351
O -0.168 0.104 0.197
N 0.465 1.181 -0.388
C 1.252 0.792 -1.326
C 1.501 -0.564 -1.770
C 2.362 -0.917 -2.789
C 2.375 -2.315 -2.970
N 1.592 -3.012 -2.164
S 0.802 -1.999 -1.146
H -2.339 -0.596 2.571
H -0.851 -1.440 2.117
H -2.174 -1.290 0.951
H -2.836 1.712 1.483
H -1.698 2.335 0.280
H -2.689 0.913 -0.089
H -0.916 1.493 3.175
H 0.516 0.552 2.732
H 0.212 2.120 1.964
H 1.781 1.592 -1.828
H 2.944 -0.211 -3.362
H 2.968 -2.841 -3.703

Rotational constants (GHz): 1.944, 0.473, 0.415

CC(C)(C)ON[C@@H]1CSCC[C@@H]2CCCN[C@@]21C#N, C14H25N3OS:

44
CC(C)(C)ON[C@@H]1CSCC[C@@H]2CCCN[C@@]21C#N C14H25N3OS
C 2.435 -1.362 -3.053
C 2.469 -0.175 -2.104
C 2.323 1.137 -2.855
C 3.733 -0.186 -1.265
O 1.425 -0.312 -1.113
N 0.127 -0.370 -1.730
C -0.829 0.213 -0.791
C -0.560 1.710 -0.647
S -2.018 2.759 -0.798
C -3.159 1.994 0.388
C -2.515 1.280 1.574
C -2.235 -0.212 1.346
C -2.222 -0.973 2.678
C -0.993 -0.628 3.510
C 0.264 -0.895 2.701
N 0.210 -0.147 1.447
C -0.912 -0.507 0.594
C -0.911 -1.968 0.287
N -0.877 -3.095 0.024
H 3.291 -1.324 -3.726
H 1.530 -1.350 -3.657
H 2.478 -2.296 -2.492
H 1.372 1.170 -3.381
H 2.381 1.978 -2.165
H 3.127 1.235 -3.585
H 3.825 -1.129 -0.727
H 4.605 -0.062 -1.904
H 3.713 0.631 -0.544
H -0.068 -1.368 -1.796
H -1.794 0.058 -1.281
H -0.038 1.918 0.282
H 0.078 2.024 -1.471
H -3.821 1.307 -0.142
H -3.772 2.822 0.740
H -1.613 1.800 1.896
H -3.220 1.339 2.407
H -3.048 -0.615 0.734
H -3.138 -0.747 3.226
H -2.227 -2.048 2.479
H -1.015 0.423 3.804
H -0.977 -1.225 4.422
H 0.361 -1.977 2.529
H 1.150 -0.565 3.242
H 1.066 -0.259 0.918

Rotational constants (GHz): 0.472, 0.278, 0.212

CC(C)(C)ON[C@@H]1CSCC[C@@H]2CCCN[C@]21C#N, C14H25N3OS:

44
CC(C)(C)ON[C@@H]1CSCC[C@@H]2CCCN[C@]21C#N C14H25N3OS
C -3.149 -0.548 -2.847
C -2.744 0.438 -1.766
C -2.054 1.657 -2.354
C -3.936 0.842 -0.918
O -1.878 -0.213 -0.807
N -0.665 -0.651 -1.428
C 0.509 -0.039 -0.795
C 1.675 -0.469 -1.687
S 3.125 0.597 -1.595
C 4.059 -0.160 -0.240
C 3.196 -0.845 0.806
C 2.040 0.005 1.349
C 1.980 -0.150 2.873
C 0.839 0.626 3.511
C -0.464 0.235 2.845
N -0.350 0.476 1.413
C 0.656 -0.331 0.732
C 0.408 -1.789 0.919
N 0.186 -2.920 1.035
H -2.276 -0.879 -3.405
H -3.636 -1.415 -2.403
H -3.845 -0.076 -3.541
H -1.176 1.361 -2.925
H -2.736 2.182 -3.023
H -1.751 2.342 -1.563
H -4.686 1.331 -1.537
H -3.629 1.534 -0.135
H -4.384 -0.036 -0.455
H -0.655 -1.651 -1.240
H 0.395 1.042 -0.874
H 1.327 -0.385 -2.715
H 1.955 -1.511 -1.533
H 4.781 -0.866 -0.649
H 4.614 0.664 0.209
H 3.852 -1.118 1.636
H 2.821 -1.793 0.418
H 2.211 1.058 1.110
H 1.875 -1.214 3.110
H 2.939 0.169 3.284
H 0.796 0.425 4.582
H 0.997 1.697 3.374
H -0.694 -0.816 3.074
H -1.290 0.841 3.215
H -1.237 0.350 0.944

Rotational constants (GHz): 0.478, 0.266, 0.208

CC(C)(C)ON[C@@H]1CSCC[C@H]2CCCN[C@]21C#N, C14H25N3OS:

44
CC(C)(C)ON[C@@H]1CSCC[C@H]2CCCN[C@]21C#N C14H25N3OS
C -3.511 1.352 1.434
C -2.919 1.153 0.051
C -3.991 0.775 -0.956
C -2.148 2.383 -0.396
O -2.013 0.043 0.251
N -1.344 -0.293 -0.968
C 0.111 -0.202 -0.796
C 0.695 -0.294 -2.208
S 2.237 0.606 -2.440
C 3.500 -0.547 -1.829
C 3.011 -1.677 -0.935
C 2.242 -1.299 0.335
C 2.773 -0.043 1.022
C 2.112 0.141 2.382
C 0.602 0.127 2.236
N 0.176 -1.106 1.577
C 0.695 -1.247 0.210
C 0.242 -2.569 -0.271
N -0.138 -3.571 -0.708
H -2.724 1.575 2.154
H -4.034 0.452 1.755
H -4.217 2.180 1.423
H -4.719 1.581 -1.046
H -3.549 0.598 -1.934
H -4.511 -0.127 -0.633
H -1.672 2.207 -1.359
H -2.825 3.231 -0.497
H -1.384 2.640 0.339
H -1.604 -1.264 -1.131
H 0.313 0.796 -0.412
H 0.788 -1.324 -2.553
H -0.005 0.203 -2.879
H 4.014 -0.978 -2.687
H 4.218 0.074 -1.293
H 2.432 -2.392 -1.522
H 3.907 -2.218 -0.622
H 2.388 -2.125 1.038
H 2.596 0.833 0.394
H 3.855 -0.138 1.139
H 2.408 -0.675 3.044
H 2.432 1.077 2.842
H 0.122 0.147 3.214
H 0.274 1.027 1.698
H -0.835 -1.113 1.536

Rotational constants (GHz): 0.507, 0.257, 0.236

CC(C)(C)ONc1ccc2ocnc2n1, C10H13N3O2:

28
CC(C)(C)ONc1ccc2ocnc2n1 C10H13N3O2
C -0.776 3.195 1.125
C -0.384 1.779 1.501
C 0.466 1.763 2.760
C -1.606 0.889 1.649
O 0.411 1.355 0.364
N 0.894 0.043 0.549
C 0.670 -0.771 -0.569
C -0.453 -0.577 -1.397
C -0.696 -1.455 -2.442
C 0.222 -2.479 -2.567
O 0.293 -3.500 -3.475
C 1.427 -4.159 -3.102
N 2.070 -3.691 -2.091
C 1.308 -2.586 -1.710
N 1.563 -1.746 -0.713
H -1.402 3.625 1.905
H 0.110 3.816 1.004
H -1.334 3.197 0.189
H 0.758 0.746 3.015
H 1.363 2.366 2.616
H -0.098 2.176 3.595
H -2.240 0.957 0.767
H -1.306 -0.147 1.793
H -2.189 1.203 2.514
H 1.889 0.091 0.735
H -1.100 0.265 -1.216
H -1.539 -1.336 -3.105
H 1.681 -5.020 -3.695

Rotational constants (GHz): 1.984, 0.280, 0.260

CC(C)(C)ONc1cccc(NS(=O)(=O)c2ccon2)c1, C13H17N3O4S:

38
CC(C)(C)ONc1cccc(NS(=O)(=O)c2ccon2)c1 C13H17N3O4S
C 0.520 -2.603 2.760
C 0.763 -2.470 1.269
C 1.373 -3.737 0.693
C -0.515 -2.089 0.538
O 1.729 -1.389 1.201
N 2.063 -1.092 -0.137
C 1.798 0.250 -0.471
C 2.401 0.778 -1.615
C 2.090 2.065 -2.023
C 1.167 2.832 -1.318
C 0.592 2.300 -0.171
N -0.329 3.094 0.574
S -1.838 2.554 0.890
O -2.559 3.675 1.378
O -1.762 1.334 1.618
C -2.484 2.094 -0.690
C -3.117 0.875 -1.039
C -3.398 1.061 -2.350
O -2.973 2.268 -2.762
N -2.387 2.923 -1.696
C 0.911 1.020 0.273
H 0.127 -1.671 3.162
H 1.448 -2.845 3.277
H -0.202 -3.396 2.947
H 1.568 -3.618 -0.371
H 0.688 -4.574 0.825
H 2.307 -3.970 1.203
H -1.224 -2.915 0.593
H -0.306 -1.883 -0.511
H -0.972 -1.209 0.990
H 3.048 -1.304 -0.239
H 3.098 0.176 -2.183
H 2.554 2.471 -2.911
H 0.891 3.819 -1.660
H -0.371 4.063 0.285
H -3.308 0.027 -0.410
H -3.873 0.454 -3.100
H 0.485 0.634 1.182

Rotational constants (GHz): 0.411, 0.202, 0.182